# Bond strengths, calculated (isolated molecules, 298.15 K, from a machine-learned potential, ±0.6 kcal/mol)

## CN(C)c1cccc(OP(=O)(O)O)c1

bond: radicals formed | bond dissociation enthalpy (kcal/mol)
C-N: methyl radical, [CH3] + C[N]c1cccc(OP(=O)(O)O)c1 | 70.6
C-N: C[N]C + O=P(O)(O)Oc1c[c]ccc1 | 95.6
C-O: CN(C)c1c[c]ccc1 + [O]P(=O)(O)O | 107.1
O-P: CN(C)c1cccc([O])c1 + O=[P](O)O | 91.3
O-P: CN(C)c1cccc(O[P](=O)O)c1 + hydroxyl radical, [OH] | 123.0
C-H: [CH2]N(C)c1cccc(OP(=O)(O)O)c1 + hydrogen atom, [H] | 90.3
C-H: CN(C)c1[c]ccc(OP(=O)(O)O)c1 + hydrogen atom, [H] | 112.0
C-H: CN(C)c1c[c]cc(OP(=O)(O)O)c1 + hydrogen atom, [H] | 112.5
C-H: CN(C)c1cc[c]c(OP(=O)(O)O)c1 + hydrogen atom, [H] | 116.2
O-H: CN(C)c1cccc(OP([O])(=O)O)c1 + hydrogen atom, [H] | 115.1
C-H: CN(C)c1[c]c(OP(=O)(O)O)ccc1 + hydrogen atom, [H] | 113.3

## COc1cccc(OP(=O)(O)O)c1

C-O: methyl radical, [CH3] + [O]c1cccc(OP(=O)(O)O)c1 | 66.0
C-O: methoxy radical, C[O] + O=P(O)(O)Oc1c[c]ccc1 | 102.1
C-O: COc1c[c]ccc1 + [O]P(=O)(O)O | 106.4
O-P: COc1cccc([O])c1 + O=[P](O)O | 90.0
O-P: COc1cccc(O[P](=O)O)c1 + hydroxyl radical, [OH] | 123.2
C-H: [CH2]Oc1cccc(OP(=O)(O)O)c1 + hydrogen atom, [H] | 97.9
C-H: COc1[c]ccc(OP(=O)(O)O)c1 + hydrogen atom, [H] | 113.7
C-H: COc1c[c]cc(OP(=O)(O)O)c1 + hydrogen atom, [H] | 112.5
C-H: COc1cc[c]c(OP(=O)(O)O)c1 + hydrogen atom, [H] | 115.6
O-H: COc1cccc(OP([O])(=O)O)c1 + hydrogen atom, [H] | 114.8
C-H: COc1[c]c(OP(=O)(O)O)ccc1 + hydrogen atom, [H] | 114.5